Vibrations of CN(CC=O)C(=O)C[N+](=O)[O-], C5H8N2O4, calculated (gas phase, harmonic):

Harmonic vibrations (cm^-1): 36, 47, 64, 92, 117, 141, 164, 177, 266, 319, 383, 438, 472, 561, 581, 657, 712, 728, 800, 858, 894, 969, 1012, 1019, 1082, 1145, 1152, 1228, 1233, 1324, 1352, 1381, 1405, 1410, 1439, 1448, 1458, 1482, 1504, 1537, 1629, 1756, 1792, 2947, 3044, 3051, 3101, 3113, 3120, 3149, 3173
Zero-point energy: 376.6 kJ/mol
Entropy at 298.15 K (vibrations below 60 cm^-1 counted as 60): 451.2 J/(mol K)
Rotational constants (GHz): 2.247, 0.625, 0.597